Bonds broken and formed (calculated, gas phase, 298.15 K, bond dissociation enthalpies in kcal/mol, ±0.4 kcal/mol):

COC(=O)C(O)Cl + methane (C) → COC(=O)C(C)Cl + water (O): ΔH -6.0 kcal/mol
  broken: C-O in COC(=O)C(O)Cl 91.0, C-H in methane (C) 104.7
  formed: C-C in COC(=O)C(C)Cl 83.1, O-H in water (O) 118.6

COCC(O)Cl + ammonia (N) → CON + CC(O)Cl: ΔH 35.2 kcal/mol
  broken: O-C in COCC(O)Cl 85.7, N-H in ammonia (N) 107.2
  formed: O-N in CON 55.3, C-H in CC(O)Cl 102.4

CP(C)C(O)Cl + methane (C) → CC(Cl)P(C)C + water (O): ΔH -8.4 kcal/mol
  broken: C-O in CP(C)C(O)Cl 90.6, C-H in methane (C) 104.7
  formed: C-C in CC(Cl)P(C)C 85.1, O-H in water (O) 118.6